Electron affinities of radicals, calculated (isolated molecules, 298.15 K, machine-learned potential, ±0.5 kcal/mol)

| radical | anion | electron affinity (kcal/mol) |
| --- | --- | --- |
| COc1ccsc1C[NH] | COc1ccsc1C[NH-] | 27.3 |
| OC1CCCC[N]C1 | OC1CCCC[N-]C1 | 29.1 |
| NCCOC(=O)[C](O)F | NCCOC(=O)[C-](O)F | 31.1 |
| [NH]CCOC(=O)C(O)F | [NH-]CCOC(=O)C(O)F | 31.4 |
| N#C[CH]C1CC1C(F)F | N#C[CH-]C1CC1C(F)F | 39.2 |
| [CH2]C(=O)NCCCCO | [CH2-]C(=O)NCCCCO | 45.6 |
| [O]C1CCCCNC1 | [O-]C1CCCCNC1 | 48.1 |
| C#CC(C[O])CC(C)C | C#CC(C[O-])CC(C)C | 49.8 |
| [CH2]C(=O)OCCC(C)O | [CH2-]C(=O)OCCC(C)O | 50.5 |
| CC(=O)OCCC(C)[O] | CC(=O)OCCC(C)[O-] | 50.5 |
| CC(=O)[N]CCCCO | CC(=O)[N-]CCCCO | 70.6 |
| [C]#CC(CO)CC(C)C | [C-]#CC(CO)CC(C)C | 76.7 |
| NCCOC(=O)C([O])F | NCCOC(=O)C([O-])F | 78.1 |
| [C]#CCN=C=S | [C-]#CCN=C=S | 81.9 |